Calculated acidities (gas phase, 298.15 K, from a machine-learned potential, ±0.5 kcal/mol)

NCC1CCC1CN

{"ion_formed": "[NH-]CC1CCC1CN", "atom": "N", "deprotonation_enthalpy_kcal_per_mol": 387.4}

O=C(O)C1CCC1CO

{"ion_formed": "O=C([O-])C1CCC1CO", "atom": "O", "deprotonation_enthalpy_kcal_per_mol": 333.3}
{"ion_formed": "O=C(O)[C-]1CCC1CO", "atom": "C", "deprotonation_enthalpy_kcal_per_mol": 359.4}

O=C(O)C1CCC1S

{"ion_formed": "O=C(O)C1CCC1[S-]", "atom": "S", "deprotonation_enthalpy_kcal_per_mol": 333.7}
{"ion_formed": "O=C([O-])C1CCC1S", "atom": "O", "deprotonation_enthalpy_kcal_per_mol": 339.2}
{"ion_formed": "O=C(O)[C-]1CCC1S", "atom": "C", "deprotonation_enthalpy_kcal_per_mol": 362.1}

O=CC1CCC1

{"ion_formed": "O=C[C-]1CCC1", "atom": "C", "deprotonation_enthalpy_kcal_per_mol": 368.0}

O=CC1CCC1C(F)F

{"ion_formed": "O=C[C-]1CCC1C(F)F", "atom": "C", "deprotonation_enthalpy_kcal_per_mol": 358.1}